Distorted molecules: calculated positions (Å) and forces (eV/Å, ±0.009); atoms in the order of the SMILES, hydrogens last

## C=CO[C@@H](/C=C\CF)CO

Energy above the relaxed shape: 9.510 eV

atom x y z Fx Fy Fz
C1 -1.125 1.991 -2.403 -14.738 -4.541 11.395
C2 -0.685 1.122 -1.609 5.986 1.313 -3.579
O3 -1.244 0.698 -0.612 -3.225 -3.676 7.742
C4 -0.445 -0.119 0.264 -8.618 -13.304 -13.623
C5 0.264 0.299 1.155 13.240 8.102 9.678
C6 1.652 0.248 1.316 0.294 -1.643 -0.600
C7 2.570 -0.911 0.735 1.916 10.019 1.487
F8 3.771 -0.259 0.038 -1.802 -1.016 2.054
C9 -1.373 -1.195 0.970 -1.711 0.531 1.681
O10 -2.376 -1.930 0.224 0.867 1.887 -2.510
H11 -2.470 2.256 -1.999 4.059 -0.396 -1.721
H12 -0.765 2.418 -3.035 7.292 8.437 -12.973
H13 0.354 0.985 -1.741 1.360 -1.100 0.162
H14 0.211 -1.053 -0.542 -1.606 2.838 1.745
H15 -0.145 1.176 1.540 -0.613 1.544 1.551
H16 2.294 0.926 1.902 -1.107 -0.211 0.178
H17 2.190 -1.251 -0.034 -4.010 -4.231 -6.939
H18 2.827 -1.497 1.461 2.109 -3.500 3.804
H19 -0.740 -1.799 1.758 -1.142 0.483 -2.279
H20 -2.042 -0.621 1.625 0.501 0.490 0.365
H21 -2.675 -1.268 -0.533 0.947 -2.023 2.383

## C=C(C)CC(=O)OCN(C)C

Energy above the relaxed shape: 0.533 eV

atom x y z Fx Fy Fz
C1 -2.464 -1.134 -1.392 0.753 -0.937 -0.879
C2 -1.347 -0.833 -2.079 -0.615 -0.154 1.070
C3 -0.652 -1.838 -2.935 1.657 2.866 -1.317
C4 -0.708 0.531 -1.914 -1.377 0.098 -1.537
C5 0.568 0.447 -1.211 -2.205 1.322 3.477
O6 1.607 0.250 -1.682 3.721 -0.991 -1.908
O7 0.422 0.689 0.151 -0.778 -0.411 -1.544
C8 1.619 0.532 0.908 0.635 0.933 0.049
N9 1.346 0.650 2.274 -1.281 0.140 2.352
C10 0.826 1.964 2.680 -0.654 -0.362 -0.543
C11 0.459 -0.404 2.864 0.986 -0.618 -3.536
H12 -2.959 -0.453 -0.749 -0.301 0.607 0.425
H13 -2.875 -2.140 -1.476 -0.017 0.296 0.030
H14 -0.625 -1.440 -3.989 -0.105 -0.414 0.791
H15 -1.112 -2.758 -2.948 -0.984 -2.030 0.145
H16 0.416 -1.910 -2.675 -0.415 -0.180 0.103
H17 -0.511 0.932 -2.927 0.050 -0.088 0.475
H18 -1.392 1.207 -1.408 0.030 -0.081 0.101
H19 2.071 -0.420 0.697 0.117 -0.473 -0.170
H20 2.322 1.340 0.618 -0.322 -0.475 0.093
H21 1.464 2.725 2.284 0.507 0.558 -0.138
H22 0.770 2.058 3.759 0.262 -0.190 0.107
H23 -0.196 2.177 2.301 0.359 -0.276 0.020
H24 -0.544 -0.416 2.402 0.178 0.308 0.417
H25 0.433 -0.384 3.904 -0.054 0.473 1.692
H26 0.915 -1.358 2.563 -0.146 0.085 0.225